Computed positions (Å) and forces (kJ/mol/Å, ±0.9), one bond to hydrogen stretched or pressed. Atoms in the order of the SMILES, hydrogens last

molecule,bond,relaxed length (Å),length (Å),"force on H, away from its neighbour (kJ/mol/Å)",energy above the relaxed shape (kJ/mol)
FC(F)/C=C/C=C/C(F)(F)F,C6–H15,1.082,1.300,-405.5,53.9
COC(=O)CC(=O)/C=C(\O)C(C)(C)C,C8–H20,1.076,1.184,-278.4,16.5
O=C(/C=C\CO)C(F)(F)F,C4–H12,1.084,1.409,-458.2,100.6
CC(C)(C)[C@H](CO)CC(=O)O,C8–H25,1.090,1.419,-431.7,95.7

FC(F)/C=C/C=C/C(F)(F)F:

atom,x (Å),y (Å),z (Å),Fx (kJ/mol/Å),Fy (kJ/mol/Å),Fz (kJ/mol/Å)
F1,-2.276,-2.816,1.686,0.3,0.4,0.4
C2,-1.292,-1.963,2.080,0.0,-0.8,0.0
F3,-1.646,-1.507,3.312,0.1,-0.2,-0.9
C4,-1.188,-0.829,1.127,0.8,-2.6,2.2
C5,-0.055,-0.559,0.472,-18.5,9.7,-0.5
C6,0.073,0.543,-0.464,-286.3,205.0,-54.8
C7,1.206,0.810,-1.119,-24.1,15.3,-3.6
C8,1.334,1.941,-2.080,-2.4,4.9,-1.5
F9,2.301,2.788,-1.702,-0.4,-0.8,0.2
F10,1.662,1.502,-3.302,0.4,-1.2,0.4
F11,0.208,2.648,-2.199,5.7,2.1,-3.6
H12,-0.369,-2.531,2.180,-0.1,-0.1,0.5
H13,-2.083,-0.234,0.992,0.6,0.8,-0.7
H14,0.820,-1.180,0.635,0.3,3.3,-2.7
H15,-0.972,1.290,-0.662,325.7,-233.4,62.2
H16,2.103,0.219,-0.991,-2.1,-2.1,2.4

COC(=O)CC(=O)/C=C(\O)C(C)(C)C:

atom,x (Å),y (Å),z (Å),Fx (kJ/mol/Å),Fy (kJ/mol/Å),Fz (kJ/mol/Å)
C1,-2.643,2.111,-3.147,-0.1,0.3,-0.2
O2,-1.261,1.741,-3.217,1.6,-2.0,0.8
C3,-1.010,0.465,-2.896,-3.8,-0.2,1.2
O4,-1.863,-0.328,-2.585,1.9,2.4,-2.8
C5,0.467,0.175,-2.937,1.7,2.6,-2.6
C6,1.117,0.382,-1.576,-10.1,-5.9,-3.3
O7,2.149,1.060,-1.508,0.5,0.1,2.2
C8,0.509,-0.246,-0.433,-213.0,-138.1,-30.9
C9,1.069,-0.116,0.806,-11.6,-7.4,-4.6
O10,2.175,0.591,0.995,3.1,1.6,1.0
C11,0.535,-0.739,2.071,-0.4,-1.4,0.9
C12,0.271,0.379,3.085,0.8,0.3,2.6
C13,1.605,-1.689,2.621,-1.2,0.6,1.4
C14,-0.754,-1.514,1.823,-0.7,0.5,1.3
H15,-3.230,1.499,-3.826,-0.3,0.1,0.1
H16,-2.678,3.154,-3.438,-0.6,-0.2,0.1
H17,-3.016,1.979,-2.135,0.2,-0.1,-0.2
H18,0.972,0.820,-3.650,-0.8,-1.3,0.9
H19,0.590,-0.871,-3.216,-0.1,-0.5,0.2
H20,-0.479,-0.880,-0.585,232.5,149.7,32.5
H21,2.439,0.941,0.106,0.0,0.0,-0.6
H22,-0.490,1.066,2.714,-0.3,0.3,-0.3
H23,1.177,0.944,3.290,-0.9,-1.0,-0.8
H24,-0.088,-0.058,4.017,0.1,1.0,-0.7
H25,2.535,-1.159,2.812,0.4,0.2,0.2
H26,1.254,-2.128,3.556,0.2,0.4,-0.9
H27,1.803,-2.497,1.917,0.7,-0.8,-0.6
H28,-0.603,-2.333,1.121,0.7,-1.1,0.9
H29,-1.101,-1.937,2.765,0.2,-0.4,1.2
H30,-1.540,-0.868,1.433,-0.6,0.0,0.8

O=C(/C=C\CO)C(F)(F)F:

atom,x (Å),y (Å),z (Å),Fx (kJ/mol/Å),Fy (kJ/mol/Å),Fz (kJ/mol/Å)
O1,-1.270,-0.844,0.616,-2.3,-0.7,0.8
C2,-1.130,0.271,0.169,4.1,-8.9,1.8
C3,0.128,0.843,-0.315,22.3,23.4,-13.7
C4,1.272,0.144,-0.322,323.6,181.1,-135.9
C5,1.456,-1.264,0.135,33.0,9.6,-8.7
O6,2.819,-1.588,-0.083,0.0,-6.4,2.2
C7,-2.353,1.206,0.076,-1.8,2.9,-1.9
F8,-3.447,0.639,0.545,2.8,0.9,-1.2
F9,-2.566,1.552,-1.200,0.3,-0.7,3.0
F10,-2.126,2.329,0.766,-0.3,-0.9,-0.6
H11,0.111,1.862,-0.675,-1.3,-3.0,1.6
H12,2.445,0.761,-0.801,-379.2,-204.2,156.3
H13,0.787,-1.928,-0.419,-1.3,4.1,-3.6
H14,1.182,-1.351,1.190,0.1,5.2,-1.0
H15,2.963,-2.491,0.205,0.0,-2.3,0.8

CC(C)(C)[C@H](CO)CC(=O)O:

atom,x (Å),y (Å),z (Å),Fx (kJ/mol/Å),Fy (kJ/mol/Å),Fz (kJ/mol/Å)
C1,-1.109,-1.861,-1.037,-0.1,-3.9,-2.3
C2,-0.349,-1.141,0.078,3.5,1.5,3.1
C3,-1.175,-1.272,1.359,3.0,-1.5,-0.2
C4,1.001,-1.832,0.283,-1.3,-1.5,2.8
C5,-0.183,0.360,-0.275,33.3,-5.9,-4.7
C6,0.334,0.580,-1.698,-2.3,7.4,-5.3
O7,0.685,1.931,-1.956,-4.1,-3.8,-0.9
C8,0.709,1.103,0.716,326.8,-30.4,-91.8
C9,0.393,2.568,0.834,39.3,0.5,-7.2
O10,-0.558,3.140,0.359,-4.0,-6.1,-1.5
O11,1.302,3.205,1.593,-2.8,5.2,2.0
H12,-2.045,-1.350,-1.269,-1.0,0.5,-0.1
H13,-1.350,-2.878,-0.723,0.4,2.3,-0.3
H14,-0.523,-1.931,-1.953,-0.7,0.6,1.3
H15,-1.325,-2.326,1.598,-0.4,0.5,0.5
H16,-2.154,-0.809,1.239,-2.2,0.8,-0.5
H17,-0.685,-0.812,2.218,-0.1,0.2,0.4
H18,1.629,-1.764,-0.604,1.1,0.5,-0.1
H19,0.843,-2.890,0.495,-0.9,-1.0,-0.6
H20,1.550,-1.406,1.123,-1.0,-0.4,-2.3
H21,-1.181,0.807,-0.217,2.0,5.4,4.1
H22,1.248,0.010,-1.861,0.5,-1.1,2.5
H23,-0.407,0.239,-2.424,0.1,0.8,0.6
H24,-0.052,2.485,-1.685,1.0,-0.3,-1.3
H25,2.081,0.994,0.372,-416.8,36.0,106.4
H26,0.613,0.700,1.725,27.8,-4.6,-6.1
H27,1.026,4.129,1.629,-1.0,-1.9,1.6